Computed bond lengths and angles (gas phase, atoms numbered as in the SMILES, hydrogens last)

**C=C[C@]12CC[C@@H]1OC[C@@](CO)(C(F)(F)F)C2**

bond: length (Å)
- C1=C2: 1.335
- C2-C3: 1.513
- C3-C4: 1.563
- C4-C5: 1.568
- C5-C6: 1.528
- C6-O7: 1.402
- O7-C8: 1.427
- C8-C9: 1.561
- C9-C10: 1.547
- C10-O11: 1.407
- C9-C12: 1.523
- C12-F13: 1.332
- C12-F14: 1.343
- C12-F15: 1.344
- C9-C16: 1.557
- C6-C3: 1.517
- C16-C3: 1.520
- C1-H17: 1.081
- C1-H18: 1.084
- C2-H19: 1.085
- C4-H20: 1.085
- C4-H21: 1.089
- C5-H22: 1.088
- C5-H23: 1.086
- C6-H24: 1.099
- C8-H25: 1.088
- C8-H26: 1.094
- C10-H27: 1.091
- C10-H28: 1.089
- O11-H29: 0.962
- C16-H30: 1.091
- C16-H31: 1.089

angle: value (degrees)
- C1-C2-C3: 123.0
- C2-C3-C4: 107.9
- C2-C3-C6: 111.9
- C2-C3-C16: 113.0
- C4-C3-C6: 84.8
- C4-C3-C16: 127.8
- C6-C3-C16: 107.6
- C3-C4-C5: 86.9
- C4-C5-C6: 84.2
- C5-C6-O7: 128.6
- C5-C6-C3: 90.0
- O7-C6-C3: 114.2
- C6-O7-C8: 105.1
- O7-C8-C9: 114.7

**CS[C@H](CO)C[C@](N)(c1cccc(CO)c1)c1cnnn1C(C)=O**

bond: length (Å)
- C1-S2: 1.802
- S2-C3: 1.817
- C3-C4: 1.525
- C4-O5: 1.418
- C3-C6: 1.533
- C6-C7: 1.552
- C7-N8: 1.459
- C7-C9: 1.524
- C9:C10: 1.393
- C10:C11: 1.393
- C11:C12: 1.388
- C12:C13: 1.395
- C13-C14: 1.504
- C14-O15: 1.418
- C13:C16: 1.391
- C7-C17: 1.513
- C17:C18: 1.368
- C18:N19: 1.370
- N19:N20: 1.284
- N20:N21: 1.367
- N21-C22: 1.422
- C22-C23: 1.496
- C22=O24: 1.203
- C16:C9: 1.394
- N21:C17: 1.377
- C1-H25: 1.087
- C1-H26: 1.088
- C1-H27: 1.087
- C3-H28: 1.090
- C4-H29: 1.088
- C4-H30: 1.095
- O5-H31: 0.964
- C6-H32: 1.093
- C6-H33: 1.093
- N8-H34: 1.012
- N8-H35: 1.012
- C10-H36: 1.083
- C11-H37: 1.081
- C12-H38: 1.082
- C14-H39: 1.089
- C14-H40: 1.094
- O15-H41: 0.967
- C16-H42: 1.081
- C18-H43: 1.074
- C23-H44: 1.087
- C23-H45: 1.084
- C23-H46: 1.088

angle: value (degrees)
- C1-S2-C3: 101.6
- S2-C3-C4: 110.5
- S2-C3-C6: 113.7
- C4-C3-C6: 113.6
- C3-C4-O5: 111.4
- C3-C6-C7: 112.5
- C6-C7-N8: 106.9
- C6-C7-C9: 107.9
- C6-C7-C17: 107.6
- N8-C7-C9: 110.6
- N8-C7-C17: 113.0
- C9-C7-C17: 110.6
- C7-C9-C10: 120.3
- C7-C9-C16: 120.1

**CS[C@H](CO)C[C@@](N)(c1cccc(CO)c1)c1cnnn1C(C)=O**

bond: length (Å)
- C1-S2: 1.803
- S2-C3: 1.817
- C3-C4: 1.531
- C4-O5: 1.414
- C3-C6: 1.537
- C6-C7: 1.549
- C7-N8: 1.462
- C7-C9: 1.523
- C9:C10: 1.395
- C10:C11: 1.389
- C11:C12: 1.391
- C12:C13: 1.392
- C13-C14: 1.500
- C14-O15: 1.433
- C13:C16: 1.394
- C7-C17: 1.513
- C17:C18: 1.368
- C18:N19: 1.371
- N19:N20: 1.284
- N20:N21: 1.368
- N21-C22: 1.418
- C22-C23: 1.497
- C22=O24: 1.204
- C16:C9: 1.392
- N21:C17: 1.378
- C1-H25: 1.088
- C1-H26: 1.084
- C1-H27: 1.088
- C3-H28: 1.092
- C4-H29: 1.094
- C4-H30: 1.090
- O5-H31: 0.966
- C6-H32: 1.091
- C6-H33: 1.093
- N8-H34: 1.013
- N8-H35: 1.012
- C10-H36: 1.080
- C11-H37: 1.081
- C12-H38: 1.083
- C14-H39: 1.088
- C14-H40: 1.091
- O15-H41: 0.961
- C16-H42: 1.084
- C18-H43: 1.078
- C23-H44: 1.087
- C23-H45: 1.084
- C23-H46: 1.088

angle: value (degrees)
- C1-S2-C3: 102.3
- S2-C3-C4: 113.4
- S2-C3-C6: 106.6
- C4-C3-C6: 111.6
- C3-C4-O5: 112.9
- C3-C6-C7: 116.5
- C6-C7-N8: 105.5
- C6-C7-C9: 108.6
- C6-C7-C17: 109.0
- N8-C7-C9: 110.1
- N8-C7-C17: 112.4
- C9-C7-C17: 111.1
- C7-C9-C10: 120.3
- C7-C9-C16: 120.6

**C/C([SiH3])=C/Br**

bond: length (Å)
- C1-C2: 1.509
- C2-Si3: 1.873
- C2=C4: 1.332
- C4-Br5: 1.891
- C1-H6: 1.090
- C1-H7: 1.090
- C1-H8: 1.090
- Si3-H9: 1.474
- Si3-H10: 1.477
- Si3-H11: 1.474
- C4-H12: 1.081

angle: value (degrees)
- C1-C2-Si3: 119.2
- C1-C2-C4: 118.9
- Si3-C2-C4: 122.0
- C2-C4-Br5: 123.0

**C/C([SiH3])=C\Br**

bond: length (Å)
- C1-C2: 1.501
- C2-Si3: 1.865
- C2=C4: 1.334
- C4-Br5: 1.896
- C1-H6: 1.091
- C1-H7: 1.087
- C1-H8: 1.091
- Si3-H9: 1.475
- Si3-H10: 1.477
- Si3-H11: 1.477
- C4-H12: 1.079

angle: value (degrees)
- C1-C2-Si3: 118.7
- C1-C2-C4: 124.8
- Si3-C2-C4: 116.6
- C2-C4-Br5: 124.8

**CO[C@H]1CCC(=O)[C@H](C#N)C1**

bond: length (Å)
- C1-O2: 1.412
- O2-C3: 1.418
- C3-C4: 1.525
- C4-C5: 1.531
- C5-C6: 1.509
- C6=O7: 1.206
- C6-C8: 1.530
- C8-C9: 1.460
- C9#N10: 1.156
- C8-C11: 1.541
- C11-C3: 1.518
- C1-H12: 1.094
- C1-H13: 1.086
- C1-H14: 1.092
- C3-H15: 1.097
- C4-H16: 1.092
- C4-H17: 1.089
- C5-H18: 1.087
- C5-H19: 1.093
- C8-H20: 1.093
- C11-H21: 1.091
- C11-H22: 1.088

angle: value (degrees)
- C1-O2-C3: 113.7
- O2-C3-C4: 112.3
- O2-C3-C11: 106.1
- C4-C3-C11: 110.6
- C3-C4-C5: 111.0
- C4-C5-C6: 110.7
- C5-C6-O7: 123.6
- C5-C6-C8: 113.7
- O7-C6-C8: 122.7
- C6-C8-C9: 111.9
- C6-C8-C11: 110.2
- C9-C8-C11: 111.1
- C8-C9-N10: 177.4
- C8-C11-C3: 110.6